# Proton affinities (calculated, gas phase, 298.15 K, ±0.02 eV)

## CCSSCc1ccc(C(F)(F)F)cc1

ion formed: atom, proton affinity (eV)
CC[SH+]SCc1ccc(C(F)(F)F)cc1: S, 8.466
CCS[SH+]Cc1ccc(C(F)(F)F)cc1: S, 8.368

## C#CCC(=O)c1cccc(C#C)c1

C#CCC(=[OH+])c1cccc(C#C)c1: O, 8.973

## COC(CCF)CC(C)C

C[OH+]C(CCF)CC(C)C: O, 8.927